## Proton affinities, calculated (gas phase, 298.15 K, ±0.5 kcal/mol)

### O=Cc1cc(Cl)cc(-c2ccccc2)c1

ion formed                      atom  proton affinity (kcal/mol)
[OH+]=Cc1cc(Cl)cc(-c2ccccc2)c1  O     198.6

### CC(=O)C=CC1CC1

ion formed          atom  proton affinity (kcal/mol)
CC(=[OH+])C=CC1CC1  O     213.1

### CC(=O)NC(N)C(=O)OCc1ccccc1

ion formed                       atom  proton affinity (kcal/mol)
CC(=O)NC([NH3+])C(=O)OCc1ccccc1  N     225.1
CC(=[OH+])NC(N)C(=O)OCc1ccccc1   O     224.1

### CN(C)CC(=O)CC#N

ion formed           atom  proton affinity (kcal/mol)
C[NH+](C)CC(=O)CC#N  N     222.0
CN(C)CC(=O)CC#[NH+]  N     192.1

### CS(=O)(=O)CS(=O)(=O)O

ion formed                 atom  proton affinity (kcal/mol)
CS(=O)(=[OH+])CS(=O)(=O)O  O     182.4
CS(=O)(=O)CS(=O)(O)=[OH+]  O     178.9

### O=C(NCc1ccccc1)OC[N+](=O)[O-]

ion formed                         atom  proton affinity (kcal/mol)
O=[N+]([O-])COC(=[OH+])NCc1ccccc1  O     203.3
O=C(NCc1ccccc1)[OH+]C[N+](=O)[O-]  O     177.2

### N#Cc1[nH]ncc1S

ion formed           atom  proton affinity (kcal/mol)
N#Cc1[nH][nH+]cc1S   N     198.5
[NH+]#Cc1[nH]ncc1S   N     186.4
N#Cc1[nH]ncc1[SH2+]  S     176.5

### CC(=O)Oc1ccc2ccc(S(C)(=O)=O)nc2c1

ion formed                             atom  proton affinity (kcal/mol)
CC(=O)Oc1ccc2ccc(S(C)(=O)=O)[nH+]c2c1  N     222.9
CC(=O)Oc1ccc2ccc(S(C)(=O)=[OH+])nc2c1  O     205.9
CC(=[OH+])Oc1ccc2ccc(S(C)(=O)=O)nc2c1  O     195.4